Conformers (computed, isolated molecules, atoms numbered as in the SMILES, hydrogens last, ±0.4 kJ/mol)

C=C(CO/C=C\Oc1ccccc1)[Si](C)(C)C:

{"conformer": "1", "shape": "C1-C2-C3-O4 130°; C2-C3-O4-C5 -73°; C3-O4-C5-C6 164°; C5-C6-O7-C8 -149°; C6-O7-C8-C9 23°", "delta_e_kj_per_mol": 0.00}
{"conformer": "2", "shape": "C1-C2-C3-O4 5°; C2-C3-O4-C5 76°; C3-O4-C5-C6 5°; C5-C6-O7-C8 -139°; C6-O7-C8-C9 33°", "delta_e_kj_per_mol": 0.90}
{"conformer": "3", "shape": "C1-C2-C3-O4 -138°; C2-C3-O4-C5 -170°; C3-O4-C5-C6 153°; C5-C6-O7-C8 145°; C6-O7-C8-C9 -22°", "delta_e_kj_per_mol": 4.77}
{"conformer": "4", "shape": "C1-C2-C3-O4 -133°; C2-C3-O4-C5 174°; C3-O4-C5-C6 13°; C5-C6-O7-C8 -129°; C6-O7-C8-C9 -165°", "delta_e_kj_per_mol": 6.15}
{"conformer": "5", "shape": "C1-C2-C3-O4 -138°; C2-C3-O4-C5 178°; C3-O4-C5-C6 -165°; C5-C6-O7-C8 54°; C6-O7-C8-C9 -167°", "delta_e_kj_per_mol": 6.74}

C=C(CO/C=C/Oc1ccccc1)c1ccco1:

{"conformer": "1", "shape": "C1-C2-C3-O4 126°; C2-C3-O4-C5 -55°; C3-O4-C5-C6 131°; C5-C6-O7-C8 131°; C6-O7-C8-C9 -17°", "delta_e_kj_per_mol": 0.00}
{"conformer": "2", "shape": "C1-C2-C3-O4 -14°; C2-C3-O4-C5 -77°; C3-O4-C5-C6 4°; C5-C6-O7-C8 -130°; C6-O7-C8-C9 -164°", "delta_e_kj_per_mol": 1.79}
{"conformer": "3", "shape": "C1-C2-C3-O4 -16°; C2-C3-O4-C5 -76°; C3-O4-C5-C6 3°; C5-C6-O7-C8 -130°; C6-O7-C8-C9 -165°", "delta_e_kj_per_mol": 1.85}
{"conformer": "4", "shape": "C1-C2-C3-O4 117°; C2-C3-O4-C5 179°; C3-O4-C5-C6 2°; C5-C6-O7-C8 131°; C6-O7-C8-C9 -15°", "delta_e_kj_per_mol": 2.92}